**Bond strengths (computed, isolated molecules, 298.15 K, some bonds left out, ±0.6 kcal/mol)**

**N#Cc1ccc(CC(=N)OCCF)cc1**

bond: radicals formed; bond dissociation enthalpy (kcal/mol)
- C-C: [C]#N + N=C(Cc1cc[c]cc1)OCCF; 133.5
- C-H: N#Cc1[c]cc(CC(=N)OCCF)cc1 + [H] (hydrogen atom); 114.6
- C-H: N#Cc1c[c]c(CC(=N)OCCF)cc1 + [H] (hydrogen atom); 113.6
- C-F: [CH2]COC(=N)Cc1ccc(C#N)cc1 + [F] (fluorine atom); 112.6
- C-O: N#Cc1ccc(C[C]=N)cc1 + [O]CCF; 99.8
- C-H: N#Cc1ccc(CC(=N)OC[CH]F)cc1 + [H] (hydrogen atom); 99.4
- N-H: [N]=C(Cc1ccc(C#N)cc1)OCCF + [H] (hydrogen atom); 99.2
- C-C: N#Cc1cc[c]cc1 + [CH2]C(=N)OCCF; 97.7
- C-H: N#Cc1ccc(CC(=N)O[CH]CF)cc1 + [H] (hydrogen atom); 97.6
- C-C: [CH2]OC(=N)Cc1ccc(C#N)cc1 + [CH2]F; 91.0
- C-H: N#Cc1ccc([CH]C(=N)OCCF)cc1 + [H] (hydrogen atom); 87.3
- C-C: [CH2]c1ccc(C#N)cc1 + N=[C]OCCF; 82.3
- C-O: N#Cc1ccc(CC(=N)[O])cc1 + [CH2]CF; 81.1

**N#Cc1ccc(COC(=N)CCCO)cc1**

- C-C: [C]#N + N=C(CCCO)OCc1cc[c]cc1; 134.0
- C-H: N#Cc1[c]cc(COC(=N)CCCO)cc1 + [H] (hydrogen atom); 114.4
- C-H: N#Cc1c[c]c(COC(=N)CCCO)cc1 + [H] (hydrogen atom); 113.6
- O-H: N#Cc1ccc(COC(=N)CCC[O])cc1 + [H] (hydrogen atom); 105.6
- C-C: N#Cc1cc[c]cc1 + [CH2]OC(=N)CCCO; 103.2
- C-H: N#Cc1ccc(COC(=N)C[CH]CO)cc1 + [H] (hydrogen atom); 100.7
- C-O: N#Cc1ccc(C[O])cc1 + N=[C]CCCO; 99.1
- N-H: [N]=C(CCCO)OCc1ccc(C#N)cc1 + [H] (hydrogen atom); 99.1
- C-C: N#Cc1ccc(CO[C]=N)cc1 + [CH2]CCO; 96.8
- C-H: N#Cc1ccc(COC(=N)[CH]CCO)cc1 + [H] (hydrogen atom); 95.9
- C-H: N#Cc1ccc(COC(=N)CC[CH]O)cc1 + [H] (hydrogen atom); 95.7
- C-O: [CH2]CCC(=N)OCc1ccc(C#N)cc1 + [OH] (hydroxyl radical); 95.6
- C-H: N#Cc1ccc([CH]OC(=N)CCCO)cc1 + [H] (hydrogen atom); 89.4
- C-C: [CH2]CC(=N)OCc1ccc(C#N)cc1 + [CH2]O; 89.0
- C-C: [CH2]C(=N)OCc1ccc(C#N)cc1 + [CH2]CO; 85.6
- C-O: [CH2]c1ccc(C#N)cc1 + N=C([O])CCCO; 67.0

**N=C(CB(O)O)OCc1ccc(C(F)(F)F)cc1**

- B-O: N=C(C[B]O)OCc1ccc(C(F)(F)F)cc1 + [OH] (hydroxyl radical); 151.7
- C-F: N=C(CB(O)O)OCc1ccc([C](F)F)cc1 + [F] (fluorine atom); 119.0
- O-H: N=C(CB([O])O)OCc1ccc(C(F)(F)F)cc1 + [H] (hydrogen atom); 117.4
- C-H: N=C(CB(O)O)OCc1c[c]c(C(F)(F)F)cc1 + [H] (hydrogen atom); 114.1
- C-H: N=C(CB(O)O)OCc1[c]cc(C(F)(F)F)cc1 + [H] (hydrogen atom); 113.2
- C-C: N=C(CB(O)O)OCc1cc[c]cc1 + F[C](F)F; 110.5
- C-C: [CH2]OC(=N)CB(O)O + FC(F)(F)c1cc[c]cc1; 102.4
- C-B: [CH2]C(=N)OCc1ccc(C(F)(F)F)cc1 + O[B]O; 101.3
- N-H: [N]=C(CB(O)O)OCc1ccc(C(F)(F)F)cc1 + [H] (hydrogen atom); 99.4
- C-O: N=[C]CB(O)O + [O]Cc1ccc(C(F)(F)F)cc1; 96.6
- C-C: N=[C]OCc1ccc(C(F)(F)F)cc1 + [CH2]B(O)O; 94.0
- C-H: N=C([CH]B(O)O)OCc1ccc(C(F)(F)F)cc1 + [H] (hydrogen atom); 91.9
- C-O: N=C([O])CB(O)O + [CH2]c1ccc(C(F)(F)F)cc1; 66.2